# Computed tautomeric equilibria (gas phase, 298.15 K, from a machine-learned potential, ±0.03 eV)

| tautomer A | tautomer B | ΔH (A to B) (eV) | ΔG (A to B) (eV) | B at equilibrium (%) |
| --- | --- | --- | --- | --- |
| C=Cc1cc2ccc(C(C)=O)cc2o1 | C=Cc1cc2ccc(C(=C)O)cc2o1 | 0.547 | 0.560 | <1 |